Calculated reaction enthalpies from bond strengths (gas phase, 298.15 K, bond dissociation enthalpies in kcal/mol, from a machine-learned potential, ±0.5 kcal/mol)

Nc1coc(CO)n1 + chloromethane, CCl → methanol, CO + Nc1coc(CCl)n1
Broken: O-C in Nc1coc(CO)n1 79.1, C-Cl in chloromethane, CCl 83.6
Formed: O-C in methanol, CO 91.8, C-Cl in Nc1coc(CCl)n1 67.3
ΔH = 162.7 - 159.1 = 3.6 kcal/mol